Vibrations of O[C@@H]1C[N@@]1C1CC1, C5H9NO, calculated (gas phase, harmonic)

Harmonic vibrations (cm^-1): 72, 172, 194, 246, 373, 399, 466, 506, 753, 803, 821, 838, 913, 935, 983, 1042, 1051, 1073, 1076, 1106, 1122, 1131, 1134, 1201, 1233, 1246, 1291, 1343, 1411, 1447, 1462, 1507, 1516, 3096, 3115, 3153, 3157, 3166, 3218, 3243, 3255, 3823
Zero-point energy: 359.4 kJ/mol
Entropy at 298.15 K (vibrations below 60 cm^-1 counted as 60): 347.1 J/(mol K)
Rotational constants (GHz): 6.377, 1.671, 1.461